# Computed isomers (gas phase, 298.15 K)

## C8H13N2OP (±2 kJ/mol)

isomer	ΔH relative to the lowest isomer listed (kJ/mol)
CP(C)(=O)c1ncccc1CN	0.0
CC(=O)Nc1cc(P(C)C)c[nH]1	75.5
CP(C)c1cc(O)ncc1CN	111.5
CC(=O)Cc1cc(P(C)C)[nH]n1	154.2
CP(C)c1ccc(NO)cc1N	249.6
Cc1cnc(P(C)C)cc1NO	264.4
CP(C)[C@@H]1CCc2nonc2C1	307.1
C#C[C@@H]1[C@H](NC(C)=O)[N@@]1P(C)C	323.4

## C4H7NO3S (±0.8 kJ/mol)

isomer	ΔH relative to the lowest isomer listed (kJ/mol)
CS(=O)(=O)C/N=C/C=O	0.0
CS(=O)(=O)C/N=C\C=O	18.3

## C14H19BrClF (±1.1 kJ/mol)

isomer	ΔH relative to the lowest isomer listed (kJ/mol)
C#C[C@@H]1CCC[C@H]1C[C@@H]1CC[C@@](F)(Br)C[C@H]1Cl	0.0
C#C[C@@H]1CCC[C@H]1C[C@@H]1CC[C@@](F)(Br)C[C@@H]1Cl	4.1
C#C[C@@H]1CCC[C@@H]1C[C@@H]1CC[C@@](F)(Br)C[C@@H]1Cl	9.1
C#C[C@@H]1CCC[C@@H]1C[C@H]1CC[C@](F)(Br)C[C@H]1Cl	11.6